## Vibrations, computed (gas phase, harmonic)

### NC(=O)c1cnc(/C=N/O)c(CCO)n1, C8H10N4O3

Vibrational wavenumbers, cm⁻¹: 42, 57, 80, 119, 126, 131, 151, 186, 215, 238, 284, 299, 346, 387, 412, 422, 447, 456, 535, 543, 561, 568, 614, 633, 651, 708, 776, 821, 830, 890, 941, 963, 976, 997, 1012, 1066, 1097, 1115, 1142, 1196, 1213, 1234, 1261, 1274, 1294, 1359, 1379, 1396, 1425, 1443, 1459, 1486, 1492, 1526, 1584, 1600, 1613, 1681, 1768, 3015, 3066, 3088, 3128, 3151, 3219, 3601, 3735, 3746, 3831
Zero-point energy: 503.0 kJ/mol
Entropy at 298.15 K (vibrations below 60 cm^-1 counted as 60): 497.5 J/(mol K)
Rotational constants (GHz): 1.147, 0.357, 0.290

### CC(C)/C=C\C(C)(C)C, C9H18

Vibrational wavenumbers, cm⁻¹: 29, 91, 140, 184, 215, 233, 238, 252, 278, 296, 328, 329, 376, 391, 397, 442, 577, 662, 738, 755, 850, 922, 933, 948, 949, 960, 966, 977, 1000, 1054, 1055, 1141, 1146, 1196, 1248, 1250, 1265, 1321, 1334, 1354, 1398, 1400, 1402, 1415, 1424, 1448, 1486, 1490, 1491, 1494, 1497, 1507, 1508, 1511, 1515, 1525, 1700, 3024, 3026, 3028, 3028, 3032, 3080, 3099, 3099, 3101, 3104, 3104, 3108, 3111, 3112, 3115, 3122, 3128, 3138
Zero-point energy: 655.5 kJ/mol
Entropy at 298.15 K (vibrations below 60 cm^-1 counted as 60): 430.6 J/(mol K)
Rotational constants (GHz): 2.710, 0.896, 0.847

### C[S@](=O)[C@@H]1O[C@H]1Oc1ccccc1, C9H10O3S

Vibrational wavenumbers, cm⁻¹: 39, 43, 66, 100, 131, 196, 209, 238, 302, 323, 343, 404, 419, 476, 516, 575, 608, 636, 691, 703, 736, 768, 822, 833, 840, 912, 950, 956, 975, 982, 1001, 1018, 1045, 1073, 1102, 1122, 1150, 1165, 1173, 1195, 1239, 1263, 1321, 1325, 1335, 1360, 1455, 1464, 1475, 1494, 1534, 1642, 1652, 3044, 3138, 3150, 3162, 3170, 3187, 3195, 3205, 3211, 3216
Zero-point energy: 461.0 kJ/mol
Entropy at 298.15 K (vibrations below 60 cm^-1 counted as 60): 463.0 J/(mol K)
Rotational constants (GHz): 2.167, 0.306, 0.289

### NN[C@]1(C=O)CCCC[C@@H]1/C(F)=C/Br, C9H14BrFN2O

Vibrational wavenumbers, cm⁻¹: 38, 61, 91, 97, 126, 167, 185, 190, 207, 240, 267, 306, 318, 349, 359, 382, 403, 470, 501, 546, 566, 645, 700, 776, 780, 805, 808, 841, 865, 878, 922, 929, 971, 987, 1008, 1035, 1075, 1096, 1104, 1144, 1158, 1186, 1192, 1218, 1248, 1270, 1309, 1311, 1327, 1341, 1363, 1377, 1384, 1396, 1405, 1412, 1478, 1486, 1495, 1505, 1515, 1659, 1711, 1775, 2919, 3011, 3018, 3026, 3047, 3049, 3081, 3096, 3100, 3116, 3261, 3466, 3479, 3589
Zero-point energy: 604.2 kJ/mol
Entropy at 298.15 K (vibrations below 60 cm^-1 counted as 60): 501.8 J/(mol K)
Rotational constants (GHz): 0.862, 0.290, 0.256

### Nc1cnc(Br)cn1, C4H4BrN3

Vibrational wavenumbers, cm⁻¹: 96, 219, 303, 314, 362, 412, 428, 496, 562, 639, 664, 777, 876, 902, 945, 1032, 1079, 1140, 1210, 1314, 1343, 1400, 1497, 1582, 1612, 1653, 3173, 3203, 3585, 3703
Zero-point energy: 218.4 kJ/mol
Entropy at 298.15 K (vibrations below 60 cm^-1 counted as 60): 354.3 J/(mol K)
Rotational constants (GHz): 5.993, 0.673, 0.605

### NC(=O)c1c[nH]c2cc(S)ccc12, C9H8N2OS

Vibrational wavenumbers, cm⁻¹: 62, 75, 82, 133, 166, 234, 238, 312, 322, 389, 424, 432, 447, 456, 521, 544, 605, 607, 624, 667, 742, 757, 776, 802, 819, 865, 869, 919, 947, 965, 1047, 1095, 1104, 1118, 1168, 1220, 1261, 1296, 1338, 1363, 1406, 1431, 1489, 1521, 1582, 1606, 1629, 1666, 1749, 2707, 3188, 3191, 3203, 3273, 3583, 3685, 3712
Zero-point energy: 409.3 kJ/mol
Entropy at 298.15 K (vibrations below 60 cm^-1 counted as 60): 446.5 J/(mol K)
Rotational constants (GHz): 1.910, 0.378, 0.317